Weakest bonds (computed, isolated molecules, 298.15 K, ±2 kJ/mol):

| molecule | weakest bond | bond dissociation enthalpy (kJ/mol) |
| --- | --- | --- |
| CC(=O)OOC(=O)CP(C)C | O-O | 150 |